# Bonds broken and formed, calculated (gas phase, 298.15 K, bond dissociation enthalpies in kJ/mol, ±2 kJ/mol)

CC(=O)Oc1cccnc1C#N + hydrogen bromide (Br) → bromomethane (CBr) + N#Cc1ncccc1OC=O: ΔH 58 kJ/mol
  broken: C-C in CC(=O)Oc1cccnc1C#N 404, Br-H in hydrogen bromide (Br) 365
  formed: C-Br in bromomethane (CBr) 294, C-H in N#Cc1ncccc1OC=O 417

CC(CO)OO + methane (C) → CC(C)CO + hydrogen peroxide (OO): ΔH 7 kJ/mol
  broken: C-O in CC(CO)OO 304, C-H in methane (C) 438
  formed: C-C in CC(C)CO 371, O-H in hydrogen peroxide (OO) 364

C=CCN=CCC + hydrogen peroxide (OO) → C=CCN=C(O)CC + water (O): ΔH -322 kJ/mol
  broken: C-H in C=CCN=CCC 405, O-O in hydrogen peroxide (OO) 210
  formed: C-O in C=CCN=C(O)CC 441, H-O in water (O) 496